# Conformers of C=C(CN(C)c1c(CC)nc(P(C)C)c2c1CC2)OC(F)(F)F, computed (isolated molecules, atoms numbered as in the SMILES, hydrogens last, machine-learned potential, ±0.4 kJ/mol)

| conformer | shape | relative energy (kJ/mol) |
| --- | --- | --- |
| 1 | C1-C2-C3-N4 117°; C2-C3-N4-C5 -71°; C3-N4-C6-C7 -79°; C6-C7-C8-C9 -78°; N10-C11-P12-C13 -135° | 0.00 |
| 2 | C1-C2-C3-N4 -8°; C2-C3-N4-C5 -82°; C3-N4-C6-C7 -67°; C6-C7-C8-C9 -149°; N10-C11-P12-C13 131° | 1.01 |
| 3 | C1-C2-C3-N4 115°; C2-C3-N4-C5 82°; C3-N4-C6-C7 -74°; C6-C7-C8-C9 114°; N10-C11-P12-C13 150° | 1.77 |
| 4 | C1-C2-C3-N4 -10°; C2-C3-N4-C5 -83°; C3-N4-C6-C7 -74°; C6-C7-C8-C9 -85°; N10-C11-P12-C13 149° | 2.85 |
| 5 | C1-C2-C3-N4 -125°; C2-C3-N4-C5 -166°; C3-N4-C6-C7 -143°; C6-C7-C8-C9 107°; N10-C11-P12-C13 -15° | 4.07 |